Geometry, calculated (gas phase, Å, at the energy minimum):

38
C11H18N4O4S
C 1.03 -1.02 0.19
H 0.03 -4.40 -1.69
C 0.84 0.19 1.11
N 0.90 1.48 0.40
H -0.10 0.10 1.64
H -1.33 1.85 -2.19
H -0.04 -3.16 2.32
C 1.14 -2.27 1.06
H 2.21 0.90 3.91
S 1.39 -3.80 0.13
C -0.11 -1.15 -0.85
O 1.45 0.82 3.31
H 0.27 3.16 -1.27
C -0.01 -3.58 -0.98
H 1.69 2.04 0.69
N -3.60 -0.30 -2.09
H 1.97 -0.91 -0.35
O 3.07 -0.05 2.04
C -2.64 0.30 -1.84
H -0.93 -3.65 -0.40
C -0.30 2.29 0.45
H -1.05 -1.26 -0.30
O -1.12 4.28 -0.47
H 2.04 -2.20 1.68
C 1.92 0.26 2.18
H -0.54 2.64 1.46
H 0.71 0.62 -1.81
C -0.22 0.06 -1.80
H -0.55 -2.31 -2.45
N 0.05 3.47 -0.33
H -2.37 2.21 -0.02
C -1.52 1.53 -0.07
H -1.75 0.70 0.60
H -0.36 -0.32 -2.81
H -0.84 5.13 -0.13
N 0.13 -2.32 -1.69
C -1.40 1.00 -1.51
O -0.03 -2.31 1.88

Structure: N#C[C@H]1C[C@H](NO)N[C@H](C(=O)O)[C@@H]2[C@@H](C1)NCS[C@@H]2O

18
C4H9NO3Si
C 0.37 0.83 1.15
C 0.40 0.87 -0.33
H -0.83 3.47 -0.95
H -1.63 1.52 2.89
C 1.10 -2.43 -1.68
H 1.05 0.06 1.51
H 0.70 1.80 1.52
H 2.15 -2.43 -1.41
O 0.99 -0.18 -1.03
O -0.61 -1.54 -0.23
O -0.53 2.85 -0.29
H -1.44 -0.82 2.44
H -2.39 0.65 0.78
N -0.02 1.81 -1.09
H 1.02 -2.20 -2.74
C 0.38 -1.38 -0.89
H 0.65 -3.40 -1.47
Si -1.37 0.51 1.83

Structure: CC(=O)O/C(C[SiH3])=N/O

18
C4H9NO3Si
O 0.84 -0.05 -0.78
H 2.17 -1.91 -2.18
O 0.96 -1.82 0.60
Si -1.97 1.83 1.57
C 2.55 -1.61 -1.21
H 3.21 -0.77 -1.34
H -2.21 -1.43 -1.68
N -1.46 -0.17 -0.55
H 0.33 0.93 1.71
C 1.39 -1.23 -0.34
C -0.35 0.31 -0.18
H 0.24 2.22 0.52
H 3.07 -2.44 -0.75
C -0.28 1.33 0.90
H -1.74 2.83 2.62
H -2.79 2.43 0.51
O -1.31 -1.13 -1.55
H -2.66 0.67 2.15

Structure: CC(=O)O/C(C[SiH3])=N\O

14
C5H5NO3
O -3.62 1.20 1.37
H 2.85 0.58 -0.73
C 1.50 -0.97 -0.16
C -0.91 -0.40 0.22
H -0.19 -1.80 -1.14
O 2.37 -1.74 0.16
O -2.20 2.65 0.58
N -2.56 1.51 0.84
H -0.03 -2.28 0.54
H 1.39 1.14 0.11
C 1.78 0.44 -0.62
C 0.04 -1.44 -0.13
C -1.68 0.48 0.52
H 1.26 0.63 -1.56

Structure: CC(=O)CC#C[N+](=O)[O-]

30
C14H14FP
H -0.59 -0.13 2.71
H -2.43 1.62 1.31
C 3.35 -1.67 1.02
C 1.30 -2.44 0.01
C 2.62 -0.81 1.84
C -0.55 1.05 -2.00
F 3.38 -3.29 -0.67
H -0.54 2.46 2.64
C -2.60 1.15 -0.77
C 0.16 1.38 -0.85
C -2.71 0.61 -3.23
C 1.22 -0.76 1.76
H 1.23 1.46 -0.89
H -2.16 -0.09 -3.86
H 3.13 -0.18 2.55
C -1.90 1.47 0.39
P 0.50 1.90 1.85
H -0.02 0.88 -2.93
H -3.68 0.17 -2.99
C -0.51 1.59 0.36
H 0.88 0.28 3.60
H 0.80 -3.07 -0.71
H -2.89 1.51 -3.82
C 2.67 -2.46 0.12
C 0.58 -1.58 0.83
H -0.50 -1.54 0.75
C -1.94 0.93 -1.98
H 4.43 -1.72 1.08
C 0.44 0.20 2.61
H -3.68 1.07 -0.73

Structure: Cc1ccc([P@H]Cc2ccc(F)cc2)cc1

24
C8H14N2
H -1.47 1.17 3.71
C 0.07 0.78 -1.38
H 2.18 -1.02 -1.34
H 3.02 -0.19 1.34
N 0.03 -1.12 0.13
N 2.82 -0.89 0.64
H -1.80 -1.83 0.77
H -1.90 1.51 -1.89
H 0.12 0.11 -2.24
H 0.78 0.80 0.64
C -2.10 -0.19 -0.58
H -1.42 1.82 -0.23
H -2.15 -0.90 -1.40
H 0.55 -1.62 0.84
H -3.12 0.03 -0.26
C -1.34 -0.87 0.56
H 0.60 1.70 -1.63
C 2.19 -0.28 -0.53
C -1.44 0.60 2.81
H 3.71 -1.31 0.39
C 0.76 0.09 -0.21
C -1.41 -0.06 1.80
C -1.39 1.08 -1.03
H 2.72 0.61 -0.90

Structure: C#C[C@H]1CCC[C@H](CN)N1